Geometry and vibrations (computed, gas phase, Å, at the energy minimum)

OCOc1cccc(B(O)O)n1, C6H8BNO4:

Frequencies (harmonic, cm-1): 47, 70, 85, 130, 146, 215, 257, 314, 354, 395, 423, 447, 508, 541, 564, 596, 653, 687, 693, 718, 759, 827, 901, 919, 1006, 1010, 1024, 1033, 1066, 1074, 1094, 1118, 1160, 1194, 1275, 1294, 1323, 1393, 1408, 1432, 1458, 1482, 1502, 1521, 1625, 1642, 3082, 3161, 3193, 3213, 3221, 3772, 3840, 3860
Zero-point energy: 95.4 kcal/mol
Entropy at 298.15 K (vibrations below 60 cm^-1 counted as 60): 436.2 J/(mol K)
Rotational constants (GHz): 1.342, 0.696, 0.474

20
C6H8BNO4
O -1.9732 0.1005 -2.4738
C -2.3884 0.7451 -1.3136
O -1.4220 1.6619 -0.8271
C -0.3452 1.1435 -0.1808
C 0.6131 2.0684 0.2545
C 1.7085 1.5840 0.9363
C 1.8190 0.2091 1.1609
C 0.8250 -0.6292 0.6853
B 0.8440 -2.1938 0.8344
O -0.1207 -2.9288 0.2279
O 1.8269 -2.7897 1.5602
N -0.2558 -0.1525 0.0132
H -1.9078 0.7535 -3.1738
H -3.2708 1.3596 -1.4791
H -2.5775 -0.0283 -0.5772
H 0.4705 3.1187 0.0521
H 2.4704 2.2640 1.2900
H 2.6630 -0.2099 1.6885
H -0.7124 -2.3318 -0.2455
H 1.7334 -3.7445 1.5676

CN[C@]1(C(F)F)CCCS1, C6H11F2NS:

Frequencies (harmonic, cm-1): 83, 98, 156, 181, 193, 239, 256, 302, 353, 380, 407, 501, 502, 564, 587, 683, 710, 792, 841, 883, 924, 975, 1027, 1040, 1074, 1078, 1119, 1136, 1157, 1174, 1192, 1240, 1259, 1284, 1302, 1353, 1378, 1387, 1403, 1455, 1484, 1490, 1500, 1509, 1511, 1538, 3009, 3057, 3061, 3062, 3093, 3099, 3105, 3117, 3128, 3133, 3538
Zero-point energy: 108.8 kcal/mol
Entropy at 298.15 K (vibrations below 60 cm^-1 counted as 60): 410.5 J/(mol K)
Rotational constants (GHz): 1.434, 1.086, 0.868

21
C6H11F2NS
C -2.1556 -0.6594 0.2698
N -1.4307 0.4972 0.7742
C -0.0122 0.5362 0.4940
C 0.4589 1.8708 1.0563
F 0.2133 1.9238 2.3935
F 1.7898 2.0457 0.8880
C 0.2960 0.4702 -1.0121
C 0.7322 -0.9433 -1.3769
C 1.7122 -1.3690 -0.2949
S 0.9550 -0.8429 1.2672
H -3.1690 -0.6235 0.6616
H -2.2203 -0.6151 -0.8161
H -1.6969 -1.6104 0.5566
H -1.5651 0.5723 1.7739
H -0.0639 2.7028 0.5854
H 1.1188 1.1533 -1.2255
H -0.5748 0.8068 -1.5731
H -0.1213 -1.6202 -1.3801
H 1.1933 -0.9725 -2.3645
H 2.6764 -0.8774 -0.4178
H 1.8640 -2.4454 -0.2594

CSC#COc1nc(Cl)nc(C#N)n1, C7H3ClN4OS:

Frequencies (harmonic, cm-1): 17, 31, 41, 100, 125, 131, 159, 168, 197, 211, 292, 324, 360, 374, 380, 439, 449, 505, 581, 641, 687, 717, 729, 735, 829, 923, 978, 992, 998, 1003, 1199, 1222, 1321, 1356, 1380, 1430, 1473, 1490, 1571, 1590, 2300, 2302, 3060, 3158, 3166
Zero-point energy: 60.2 kcal/mol
Entropy at 298.15 K (vibrations below 60 cm^-1 counted as 60): 495.8 J/(mol K)
Rotational constants (GHz): 0.964, 0.245, 0.201

17
C7H3ClN4OS
C 2.3897 -2.9149 -2.3636
S 0.8441 -2.3374 -3.1032
C 0.5701 -0.9605 -2.1770
C 0.3095 0.0088 -1.5103
O 0.1036 1.1668 -0.9102
C -0.5389 1.1564 0.2753
N -0.9049 -0.0001 0.7985
C -1.5243 0.1254 1.9647
Cl -2.0310 -1.3174 2.7174
N -1.7886 1.2568 2.6041
C -1.3566 2.3365 1.9500
C -1.6072 3.6132 2.5838
N -1.8089 4.6327 3.0897
N -0.7237 2.3675 0.7850
H 2.2419 -3.1396 -1.3121
H 2.6561 -3.8230 -2.8992
H 3.1695 -2.1711 -2.4927

CC(=O)CCC(=O)OC(=O)CCN, C8H13NO4:

Frequencies (harmonic, cm-1): 16, 27, 43, 51, 77, 84, 127, 132, 163, 232, 258, 266, 296, 304, 371, 442, 461, 473, 530, 553, 598, 656, 694, 775, 824, 850, 875, 906, 908, 950, 960, 1000, 1041, 1077, 1094, 1106, 1127, 1156, 1199, 1206, 1226, 1240, 1265, 1356, 1381, 1395, 1404, 1417, 1437, 1450, 1451, 1458, 1475, 1487, 1511, 1662, 1778, 1802, 1871, 3012, 3043, 3049, 3054, 3068, 3093, 3099, 3108, 3115, 3127, 3165, 3513, 3597
Zero-point energy: 133.0 kcal/mol
Entropy at 298.15 K (vibrations below 60 cm^-1 counted as 60): 514.9 J/(mol K)
Rotational constants (GHz): 2.469, 0.296, 0.291

26
C8H13NO4
C 2.1524 -2.9497 -3.0090
C 1.7879 -1.5820 -2.5035
O 2.5523 -0.9080 -1.8492
C 0.4015 -1.0809 -2.8571
C 0.0012 0.1138 -2.0194
C -0.1757 -0.2748 -0.5802
O -0.2232 -1.3871 -0.1507
O -0.2414 0.8494 0.2155
C -0.8854 0.7732 1.4421
O -1.8554 0.1012 1.6179
C -0.2250 1.6795 2.4358
C -1.0160 1.7905 3.7246
N -2.3048 2.4267 3.4673
H 1.5939 -3.6900 -2.4343
H 3.2165 -3.1221 -2.8843
H 1.8673 -3.0660 -4.0542
H -0.3094 -1.8992 -2.7401
H 0.4097 -0.8191 -3.9180
H 0.7498 0.9019 -2.0679
H -0.9443 0.5405 -2.3577
H -0.1025 2.6574 1.9700
H 0.7759 1.2792 2.6128
H -0.4569 2.4202 4.4154
H -1.1018 0.7979 4.1774
H -2.9181 1.7658 3.0085
H -2.7485 2.6818 4.3384

C=C[C@H](CCl)C[C@H](C=C)C(C)=O, C10H15ClO:

Frequencies (harmonic, cm-1): 22, 38, 62, 72, 76, 89, 115, 135, 173, 225, 246, 282, 310, 334, 372, 397, 460, 514, 574, 618, 666, 676, 781, 823, 852, 886, 932, 942, 946, 962, 980, 1023, 1025, 1029, 1057, 1082, 1122, 1128, 1164, 1196, 1213, 1257, 1282, 1302, 1309, 1321, 1326, 1350, 1363, 1392, 1399, 1456, 1463, 1475, 1485, 1489, 1492, 1684, 1690, 1773, 3037, 3038, 3045, 3055, 3080, 3108, 3118, 3127, 3138, 3144, 3146, 3147, 3165, 3235, 3235
Zero-point energy: 142.6 kcal/mol
Entropy at 298.15 K (vibrations below 60 cm^-1 counted as 60): 510.7 J/(mol K)
Rotational constants (GHz): 0.964, 0.476, 0.399

27
C10H15ClO
C 2.1662 -1.9179 0.4749
C 0.9084 -1.8071 0.9002
C 0.3270 -0.5740 1.5289
C -0.0443 -0.9060 2.9688
Cl -0.5627 0.5432 3.8786
C -0.8856 -0.0776 0.7420
C -0.5222 0.4033 -0.6602
C 0.3382 1.6362 -0.6081
C 1.5335 1.7487 -1.1853
C -1.7787 0.7268 -1.4660
C -1.6205 0.7643 -2.9630
O -2.8389 0.9465 -0.9248
H 2.8599 -1.0914 0.5596
H 2.5317 -2.8337 0.0329
H 0.2347 -2.6535 0.7952
H 1.0942 0.2036 1.5491
H 0.8075 -1.3148 3.5037
H -0.8697 -1.6141 3.0108
H -1.3708 0.7354 1.2809
H -1.6224 -0.8819 0.6678
H 0.0300 -0.3718 -1.1997
H -0.0731 2.4695 -0.0467
H 1.9655 0.9264 -1.7415
H 2.1093 2.6601 -1.1130
H -0.7604 1.3735 -3.2377
H -2.5245 1.1531 -3.4206
H -1.4326 -0.2469 -3.3268

C=C[C@H](CCl)C[C@@H](C=C)C(C)=O, C10H15ClO:

Frequencies (harmonic, cm-1): 19, 51, 66, 75, 83, 97, 133, 147, 167, 233, 245, 286, 309, 332, 381, 412, 451, 561, 587, 621, 669, 707, 716, 781, 864, 908, 932, 942, 943, 970, 987, 1023, 1023, 1030, 1044, 1085, 1105, 1136, 1164, 1201, 1234, 1242, 1268, 1295, 1316, 1320, 1335, 1351, 1377, 1390, 1400, 1457, 1465, 1474, 1483, 1485, 1488, 1685, 1690, 1770, 3039, 3039, 3046, 3056, 3088, 3099, 3112, 3135, 3141, 3151, 3152, 3153, 3162, 3230, 3236
Zero-point energy: 142.7 kcal/mol
Entropy at 298.15 K (vibrations below 60 cm^-1 counted as 60): 505.5 J/(mol K)
Rotational constants (GHz): 1.094, 0.462, 0.405

27
C10H15ClO
C -1.4553 -1.4865 -1.9022
C -0.1949 -1.5475 -1.4736
C 0.7381 -0.3744 -1.4491
C 1.9343 -0.5842 -2.3680
Cl 2.9604 -1.9671 -1.8686
C 1.1910 -0.0272 -0.0285
C 0.0396 0.3031 0.9167
C 0.5555 0.6181 2.2943
C 0.1633 -0.0021 3.4057
C -0.7545 1.5175 0.4413
C -2.1963 1.5752 0.8635
O -0.2376 2.3897 -0.2227
H -2.0930 -2.3589 -1.9036
H -1.8775 -0.5600 -2.2721
H 0.2049 -2.4893 -1.1121
H 0.2131 0.4920 -1.8626
H 1.6134 -0.7988 -3.3829
H 2.5797 0.2900 -2.3638
H 1.7541 -0.8628 0.3897
H 1.8631 0.8318 -0.0758
H -0.6476 -0.5429 0.9907
H 1.2955 1.4100 2.3480
H -0.5713 -0.7965 3.3756
H 0.5723 0.2622 4.3699
H -2.7460 0.7969 0.3307
H -2.6188 2.5476 0.6308
H -2.2853 1.3641 1.9289